Enthalpies of isomers (calculated, gas phase, 298.15 K, from a machine-learned potential, ±0.9 kJ/mol):

C6H13OP

isomer	enthalpy above the lowest of these (kJ/mol)
COCC[P@H]C1CC1	147.1
CP(C)CCCC=O	0.0

C6H6ClF3O2

isomer	enthalpy above the lowest of these (kJ/mol)
O=C(/C=C\CCl)COC(F)(F)F	5.1
O=C(/C=C/CCl)COC(F)(F)F	0.0

C5H9NO3

isomer	enthalpy above the lowest of these (kJ/mol)
NC(=O)CO/C=C/CO	0.5
NC(=O)CO/C=C\CO	0.0